## Computed molecules in contact (isolated molecules, best geometry found, against the relaxed molecules far apart, from a machine-learned potential, ±0.1 kcal/mol)

pair: binding energy (kcal/mol); closest contact
C#C/N=C/C=C with acetylene, C#C: 3.4; N···H 2.34 Å
C[C@@H](O)F with fluorobenzene, Fc1ccccc1: 4.3; H···C 2.69 Å
CC[P@@H]C with ethanol, CCO: 5.1; P···H 2.56 Å
CCC(N)=S with toluene, Cc1ccccc1: 6.4; H···C 2.55 Å